**Computed isomers (gas phase, 298.15 K)**

C7H8O5 (±0.2 kcal/mol)

isomer: enthalpy above the lowest of these (kcal/mol)
- CC(=O)O[C@@H](C=O)/C=C/C(=O)O: 0.0
- CC(=O)O[C@@H](C=O)/C=C\C(=O)O: 0.1

C7H13NOSi (±0.2 kcal/mol)

- CC#CC/N=C(\C[SiH3])OC: 0.0
- CC#CC/N=C(/C[SiH3])OC: 5.0

C14H19ClN2O5S (±0.3 kcal/mol)

- C[C@@H]1C[C@@H](O)C[C@@H](S(=O)(=O)c2cccc(Cl)c2CO)N1/C=N/O: 0.0
- C[C@@H]1C[C@@H](O)C[C@H](S(=O)(=O)c2cccc(Cl)c2CO)N1/C=N\O: 7.6
- C[C@@H]1C[C@@H](O)C[C@H](S(=O)(=O)c2cccc(Cl)c2CO)N1/C=N/O: 1.6
- C[C@@H]1C[C@H](O)C[C@@H](S(=O)(=O)c2cccc(Cl)c2CO)N1/C=N/O: 1.6

C4H9BrOS (±0.3 kcal/mol)

- OCCCSCBr: 0.0
- CO[C@@H](Br)CCS: 1.6

C8H12N4O (±0.6 kcal/mol)

- C1CO[C@@H]2c3nn[nH]c3NC[C@@H]2C1: 42.3
- O=C(Nc1cnc[nH]1)N1CCCC1: 0.0
- CN(C)CC(=O)Nc1ccnnc1: 37.5
- CC(C)(C)c1ncnc(/C=N\O)n1: 43.2
- CNc1nnc(NC(C)=O)cc1C: 15.7
- OCCN1CNc2cncnc2C1: 28.0

C9H10N2O3 (±0.6 kcal/mol)

- NCC(=O)Cc1ccc([N+](=O)[O-])cc1: 91.4
- NCCC(=O)c1ccc([N+](=O)[O-])cc1: 90.4
- CC(=O)Nc1ccc(OC(C)=O)cn1: 10.0
- NC(=O)CNc1cccc(C(=O)O)c1: 0.0
- O=C(O)CC/C(=N\O)c1ccncc1: 51.2
- CC(=O)Nc1ccncc1OC(C)=O: 14.7
- C[C@@H](Oc1conc1N)c1ccoc1: 88.6
- N=C(Cc1ccccc1)OC[N+](=O)[O-]: 93.9
- CC(=O)Oc1cc(C(C)=O)nc(C)n1: 17.0
- C#CC[C@@H]1C(=O)NC(=O)[C@H]1NC(C)=O: 32.7
- CC(=O)N/C=N\C(=O)Cc1ccco1: 33.0
- O=C(O)[C@@H](N[C@@H]1CO1)c1ccncc1: 52.0

C3H6O2S2 (±0.3 kcal/mol)

- O=CCSSCO: 0.0
- C[S@@](=O)CC(O)=S: 8.5

C8H16N5O3PS2 (±0.3 kcal/mol)

- CN(C)[C@@H]1C[C@H]1S(=O)(=O)C[P@@](C)N(O)c1nnns1: 0.5
- CN(C)[C@@H]1C[C@@H]1S(=O)(=O)C[P@@](C)N(O)c1nnns1: 1.5
- CN(C)[C@@H]1C[C@H]1S(=O)(=O)C[P@](C)N(O)c1nnns1: 0.0
- CN(C)[C@@H]1C[C@@H]1S(=O)(=O)C[P@](C)N(O)c1nnns1: 3.8